# Calculated electron affinities of radicals (gas phase, 298.15 K, ±0.5 kcal/mol)

radical	anion	electron affinity (kcal/mol)
[NH]c1csc(N)n1	[NH-]c1csc(N)n1	29.9
[NH]Cc1nc(N)cs1	[NH-]Cc1nc(N)cs1	30.4
[NH]Cc1nc(CO)cs1	[NH-]Cc1nc(CO)cs1	36.4
[NH]Cc1nc(S)cs1	[NH-]Cc1nc(S)cs1	36.7
[NH]c1csc(CN)n1	[NH-]c1csc(CN)n1	36.8
[NH]Cc1nc(Cl)cs1	[NH-]Cc1nc(Cl)cs1	38.0
[NH]c1csc(F)n1	[NH-]c1csc(F)n1	39.7
[NH]c1nc(N)cs1	[NH-]c1nc(N)cs1	42.1
[NH]c1csc(Br)n1	[NH-]c1csc(Br)n1	42.2
[NH]c1csc(C=O)n1	[NH-]c1csc(C=O)n1	48.1
NCc1nc(C[O])cs1	NCc1nc(C[O-])cs1	51.9